# Calculated bond strengths (isolated molecules, 298.15 K, machine-learned potential, ±0.5 kcal/mol)

## Nc1ccc(C(F)Cl)cc1

bond	radicals formed	bond dissociation enthalpy (kcal/mol)
C-N	amino radical ([NH2]) + FC(Cl)c1cc[c]cc1	105.2
C-C	Nc1cc[c]cc1 + F[CH]Cl	104.6
C-F	Nc1ccc([CH]Cl)cc1 + fluorine atom ([F])	99.3
C-Cl	Nc1ccc([CH]F)cc1 + chlorine atom ([Cl])	73.1
N-H	[NH]c1ccc(C(F)Cl)cc1 + hydrogen atom ([H])	92.0
C-H	Nc1[c]cc(C(F)Cl)cc1 + hydrogen atom ([H])	113.5
C-H	Nc1c[c]c(C(F)Cl)cc1 + hydrogen atom ([H])	113.1
C-H	Nc1ccc([C](F)Cl)cc1 + hydrogen atom ([H])	88.9

## NC1CCC(=O)C(Cc2ccccc2)C1

bond	radicals formed	bond dissociation enthalpy (kcal/mol)
C-N	amino radical ([NH2]) + O=C1CC[CH]CC1Cc1ccccc1	87.0
C-C	NC1C[CH]C(=O)CC1 + benzyl radical ([CH2]c1ccccc1)	69.9
C-C	[CH2]C1CC(N)CCC1=O + phenyl radical ([c]1ccccc1)	103.8
N-H	[NH]C1CCC(=O)C(Cc2ccccc2)C1 + hydrogen atom ([H])	101.2
C-H	N[C]1CCC(=O)C(Cc2ccccc2)C1 + hydrogen atom ([H])	91.4
C-H	NC1[CH]CC(=O)C(Cc2ccccc2)C1 + hydrogen atom ([H])	99.6
C-H	NC1C[CH]C(=O)C(Cc2ccccc2)C1 + hydrogen atom ([H])	92.3
C-H	NC1CCC(=O)[C](Cc2ccccc2)C1 + hydrogen atom ([H])	87.6
C-H	NC1CCC(=O)C([CH]c2ccccc2)C1 + hydrogen atom ([H])	89.2
C-H	NC1CCC(=O)C(Cc2[c]cccc2)C1 + hydrogen atom ([H])	112.4
C-H	NC1CCC(=O)C(Cc2c[c]ccc2)C1 + hydrogen atom ([H])	112.4
C-H	NC1CCC(=O)C(Cc2cc[c]cc2)C1 + hydrogen atom ([H])	112.9
C-H	NC1[CH]C(Cc2ccccc2)C(=O)CC1 + hydrogen atom ([H])	99.9

## CS(=O)(=O)c1cnccc1Cl

bond	radicals formed	bond dissociation enthalpy (kcal/mol)
C-S	methyl radical ([CH3]) + O=[S](=O)c1cnccc1Cl	72.9
C-S	C[S](=O)=O + Clc1[c]cncc1	80.1
C-Cl	CS(=O)(=O)c1[c]ccnc1 + chlorine atom ([Cl])	94.3
C-H	[CH2]S(=O)(=O)c1cnccc1Cl + hydrogen atom ([H])	104.4
C-H	CS(=O)(=O)c1[c]nccc1Cl + hydrogen atom ([H])	109.6
C-H	CS(=O)(=O)c1cn[c]cc1Cl + hydrogen atom ([H])	108.1
C-H	CS(=O)(=O)c1cnc[c]c1Cl + hydrogen atom ([H])	115.2